**Conformers (calculated, gas phase, atoms numbered as in the SMILES, hydrogens last, ±0.1 kcal/mol)**

**C#C/C=C\S[C@H](C=C)c1cccs1**

conformer: shape, relative energy (kcal/mol)
- 1: C3-C4-S5-C6 174°; C4-S5-C6-C7 -173°; S5-C6-C7-C8 -127°; S5-C6-C9-C10 -138°, 0.00
- 2: C3-C4-S5-C6 -171°; C4-S5-C6-C7 -59°; S5-C6-C7-C8 116°; S5-C6-C9-C10 -117°, 0.02
- 3: C3-C4-S5-C6 180°; C4-S5-C6-C7 -170°; S5-C6-C7-C8 -117°; S5-C6-C9-C10 31°, 0.14
- 4: C3-C4-S5-C6 174°; C4-S5-C6-C7 177°; S5-C6-C7-C8 112°; S5-C6-C9-C10 40°, 0.61
- 5: C3-C4-S5-C6 165°; C4-S5-C6-C7 54°; S5-C6-C7-C8 -128°; S5-C6-C9-C10 -131°, 0.61

**C#C/C=C/S[C@H](S)C=C**

- 1: C3-C4-S5-C6 150°; C4-S5-C6-S7 -175°; S5-C6-S7-H14 53°; S5-C6-C8-C9 -118°, 0.00
- 2: C3-C4-S5-C6 151°; C4-S5-C6-S7 -178°; S5-C6-S7-H14 -64°; S5-C6-C8-C9 -116°, 0.06
- 3: C3-C4-S5-C6 150°; C4-S5-C6-S7 61°; S5-C6-S7-H14 44°; S5-C6-C8-C9 -119°, 0.69
- 4: C3-C4-S5-C6 -153°; C4-S5-C6-S7 -68°; S5-C6-S7-H14 173°; S5-C6-C8-C9 -122°, 0.92
- 5: C3-C4-S5-C6 158°; C4-S5-C6-S7 58°; S5-C6-S7-H14 56°; S5-C6-C8-C9 -1°, 0.95

17
C#C/C=C/S[C@H](S)C=C conformer 1, 0.00 kcal/mol
C -2.9174 -0.3956 3.1882
C -1.8968 0.0629 2.7322
C -0.6871 0.6129 2.2241
C -0.3324 0.4969 0.9339
S 1.0749 1.2930 0.2788
C 1.5217 0.0986 -1.0251
S 3.0884 0.6469 -1.7564
C 0.4883 0.0598 -2.0996
C -0.2178 -1.0326 -2.3876
H -3.8156 -0.8009 3.5823
H -0.0535 1.1503 2.9183
H -0.9545 -0.0460 0.2319
H 1.6476 -0.8830 -0.5734
H 3.7594 0.7300 -0.6004
H 0.3197 0.9919 -2.6261
H -0.0528 -1.9629 -1.8604
H -0.9721 -1.0222 -3.1605

17
C#C/C=C/S[C@H](S)C=C conformer 2, 0.06 kcal/mol
C 3.7859 0.1370 2.1345
C 3.0442 -0.3840 1.3357
C 2.1876 -1.0220 0.3963
C 1.0379 -0.4647 -0.0183
S 0.0582 -1.1861 -1.2691
C -1.6002 -0.6097 -0.7783
S -2.7816 -1.3311 -1.9483
C -1.6880 0.8758 -0.7206
C -1.9297 1.5517 0.4017
H 4.4337 0.5995 2.8367
H 2.4999 -1.9839 0.0097
H 0.7106 0.4916 0.3708
H -1.8561 -1.0497 0.1853
H -2.3058 -0.6903 -3.0240
H -1.5229 1.3955 -1.6576
H -1.9853 2.6300 0.4033
H -2.0884 1.0405 1.3421

17
C#C/C=C/S[C@H](S)C=C conformer 3, 0.69 kcal/mol
C -1.2109 4.1246 -0.9736
C -1.4163 2.9608 -0.7225
C -1.6796 1.5897 -0.4496
C -0.8641 0.8419 0.3112
S -1.2611 -0.7940 0.7605
C 0.3976 -1.5304 0.8856
S 1.4578 -0.7480 2.1464
C 1.1322 -1.5025 -0.4157
C 1.5414 -2.6036 -1.0420
H -1.0219 5.1464 -1.1905
H -2.5794 1.1603 -0.8720
H 0.0436 1.2528 0.7368
H 0.1978 -2.5599 1.1775
H 0.5185 -0.6824 3.0982
H 1.3211 -0.5222 -0.8374
H 1.3594 -3.5862 -0.6276
H 2.0640 -2.5475 -1.9852

17
C#C/C=C/S[C@H](S)C=C conformer 4, 0.92 kcal/mol
C -1.4396 0.6696 -4.5995
C -1.5438 0.3614 -3.4360
C -1.7030 0.0043 -2.0684
C -0.6578 -0.2742 -1.2731
S -0.8694 -0.8297 0.3674
C 0.6799 -0.2462 1.1098
S 2.0588 -1.1964 0.3810
C 0.5988 -0.4556 2.5847
C 0.7246 0.5369 3.4635
H -1.3384 0.9387 -5.6210
H -2.7132 -0.0469 -1.6814
H 0.3595 -0.2220 -1.6413
H 0.8018 0.8097 0.8763
H 3.0318 -0.4803 0.9611
H 0.4521 -1.4782 2.9116
H 0.6787 0.3515 4.5261
H 0.8794 1.5575 3.1393

**C#C/C=C\S[C@H](S)C=C**

- 1: C3-C4-S5-C6 177°; C4-S5-C6-S7 -174°; S5-C6-S7-H14 53°; S5-C6-C8-C9 -120°, 0.00
- 2: C3-C4-S5-C6 180°; C4-S5-C6-S7 65°; S5-C6-S7-H14 45°; S5-C6-C8-C9 121°, 0.12
- 3: C3-C4-S5-C6 -172°; C4-S5-C6-S7 -57°; S5-C6-S7-H14 -53°; S5-C6-C8-C9 -115°, 0.69
- 4: C3-C4-S5-C6 168°; C4-S5-C6-S7 58°; S5-C6-S7-H14 44°; S5-C6-C8-C9 -121°, 0.75

17
C#C/C=C\S[C@H](S)C=C conformer 1, 0.00 kcal/mol
C -3.9934 -0.5880 -1.2796
C -2.8207 -0.6610 -1.5614
C -1.4354 -0.7339 -1.8666
C -0.4764 -0.4911 -0.9563
S -0.8152 -0.0560 0.6950
C 0.8878 0.0071 1.3399
S 0.7791 0.2823 3.1299
C 1.6594 1.1330 0.7397
C 2.7710 0.9548 0.0274
H -5.0235 -0.5223 -1.0323
H -1.1491 -0.9893 -2.8768
H 0.5677 -0.5396 -1.2366
H 1.3768 -0.9449 1.1428
H -0.0570 -0.7341 3.3777
H 1.2478 2.1230 0.8964
H 3.2958 1.7923 -0.4076
H 3.1852 -0.0323 -0.1315

17
C#C/C=C\S[C@H](S)C=C conformer 2, 0.12 kcal/mol
C -1.6321 3.0436 2.4622
C -1.1804 1.9291 2.3438
C -0.6494 0.6210 2.1843
C -0.3452 0.0971 0.9851
S -0.5667 0.9588 -0.5086
C 0.0367 -0.2905 -1.6897
S -0.9819 -1.7950 -1.7532
C 1.4783 -0.6119 -1.4445
C 1.9770 -1.8102 -1.1483
H -2.0289 4.0224 2.5669
H -0.4868 0.0265 3.0720
H 0.0536 -0.9047 0.9024
H -0.0536 0.2303 -2.6429
H -2.1463 -1.1395 -1.7772
H 2.1342 0.2483 -1.5039
H 3.0364 -1.9340 -0.9791
H 1.3551 -2.6913 -1.0694

17
C#C/C=C\S[C@H](S)C=C conformer 3, 0.69 kcal/mol
C -0.5272 3.4985 -2.2646
C -1.0060 2.9967 -1.2750
C -1.5549 2.3909 -0.1131
C -1.0880 1.2412 0.4044
S 0.2530 0.3709 -0.2802
C 0.2030 -1.1618 0.6993
S 0.3050 -0.9092 2.4985
C 1.3099 -2.0317 0.1953
C 1.1034 -3.1937 -0.4193
H -0.1077 3.9366 -3.1358
H -2.3814 2.8863 0.3764
H -1.5206 0.8254 1.3042
H -0.7570 -1.6527 0.5420
H 1.4210 -0.1699 2.4637
H 2.3153 -1.6608 0.3578
H 0.1031 -3.5693 -0.5884
H 1.9290 -3.7973 -0.7652

17
C#C/C=C\S[C@H](S)C=C conformer 4, 0.75 kcal/mol
C 1.5648 2.6508 -2.8510
C 1.7980 2.0606 -1.8227
C 2.0607 1.3664 -0.6111
C 1.1003 0.7819 0.1256
S -0.5865 0.8416 -0.2927
C -1.2667 -0.3977 0.8511
S -0.9446 -0.0498 2.6121
C -0.7754 -1.7796 0.5589
C -1.5888 -2.7937 0.2727
H 1.3581 3.1661 -3.7558
H 3.0837 1.3224 -0.2644
H 1.3445 0.2863 1.0558
H -2.3388 -0.3432 0.6707
H -1.2447 1.2537 2.5553
H 0.2978 -1.9259 0.5940
H -1.2004 -3.7790 0.0628
H -2.6619 -2.6608 0.2387

**C#C/C=C/SCC=C**

- 1: C3-C4-S5-C6 -158°; C4-S5-C6-C7 -63°; S5-C6-C7-C8 117°, 0.00
- 2: C3-C4-S5-C6 -165°; C4-S5-C6-C7 69°; S5-C6-C7-C8 2°, 1.19
- 3: C3-C4-S5-C6 152°; C4-S5-C6-C7 -73°; S5-C6-C7-C8 -119°, 1.22
- 4: C3-C4-S5-C6 -155°; C4-S5-C6-C7 -162°; S5-C6-C7-C8 -114°, 1.51

16
C#C/C=C/SCC=C conformer 1, 0.00 kcal/mol
C 3.3982 0.6571 2.1787
C 2.8222 0.7155 1.1180
C 2.1690 0.8019 -0.1424
C 0.9317 0.3182 -0.3417
S 0.1663 0.3083 -1.9045
C -1.5807 0.2217 -1.4036
C -1.9005 -1.0287 -0.6582
C -2.3108 -1.0414 0.6096
H 3.8968 0.6006 3.1137
H 2.7129 1.2672 -0.9548
H 0.3803 -0.1451 0.4675
H -1.8337 1.1069 -0.8227
H -2.1209 0.2655 -2.3494
H -1.7571 -1.9591 -1.1944
H -2.4470 -0.1210 1.1626
H -2.5266 -1.9674 1.1215

16
C#C/C=C/SCC=C conformer 2, 1.19 kcal/mol
C -1.3339 2.2548 -3.1243
C -1.0796 1.2052 -2.5824
C -0.8073 -0.0393 -1.9508
C 0.1404 -0.1728 -1.0085
S 0.5429 -1.7022 -0.2784
C 1.4767 -1.1239 1.1514
C 0.6982 -0.4114 2.2186
C -0.6150 -0.1996 2.2312
H -1.5524 3.1801 -3.5959
H -1.3967 -0.8948 -2.2570
H 0.7202 0.6837 -0.6861
H 2.2939 -0.4934 0.7960
H 1.9386 -2.0236 1.5621
H 1.3037 -0.0452 3.0411
H -1.0774 0.3261 3.0536
H -1.2524 -0.5438 1.4296

16
C#C/C=C/SCC=C conformer 3, 1.22 kcal/mol
C 3.5131 -0.9017 2.4556
C 2.5856 -0.2250 2.0791
C 1.5130 0.5968 1.6352
C 0.3423 0.0861 1.2195
S -1.0301 1.0764 0.8112
C -1.8303 -0.0131 -0.4031
C -1.1016 -0.0614 -1.7042
C -1.6325 0.3253 -2.8626
H 4.3241 -1.5015 2.7855
H 1.6643 1.6687 1.6490
H 0.1935 -0.9874 1.1874
H -2.8365 0.3824 -0.5336
H -1.9112 -1.0011 0.0519
H -0.0810 -0.4252 -1.6710
H -2.6454 0.7018 -2.9182
H -1.0674 0.2788 -3.7816

16
C#C/C=C/SCC=C conformer 4, 1.51 kcal/mol
C 1.6110 2.9576 -3.4227
C 0.8199 2.4270 -2.6793
C -0.1280 1.8219 -1.8085
C 0.1488 0.7080 -1.1103
S -1.0410 -0.1218 -0.1473
C 0.0452 -0.9551 1.0506
C -0.7127 -2.0668 1.6971
C -1.0297 -2.0848 2.9901
H 2.3109 3.4192 -4.0733
H -1.1024 2.2866 -1.7279
H 1.1287 0.2501 -1.1750
H 0.3928 -0.2376 1.7912
H 0.9013 -1.3413 0.4961
H -1.0209 -2.8793 1.0501
H -1.5812 -2.9076 3.4200
H -0.7430 -1.2760 3.6490

**C#C/C=C\SCC=C**

- 1: C3-C4-S5-C6 176°; C4-S5-C6-C7 63°; S5-C6-C7-C8 -119°, 0.00
- 2: C3-C4-S5-C6 -180°; C4-S5-C6-C7 -70°; S5-C6-C7-C8 -2°, 1.05
- 3: C3-C4-S5-C6 -175°; C4-S5-C6-C7 76°; S5-C6-C7-C8 119°, 1.46
- 4: C3-C4-S5-C6 -178°; C4-S5-C6-C7 -166°; S5-C6-C7-C8 -114°, 1.58

16
C#C/C=C\SCC=C conformer 1, 0.00 kcal/mol
C 4.0748 -0.8757 -0.4594
C 2.9682 -0.7423 -0.9262
C 1.6604 -0.5799 -1.4568
C 0.6337 -0.0971 -0.7347
S 0.7735 0.3761 0.9312
C -0.8993 1.0348 1.2057
C -1.9604 0.0010 1.0429
C -2.9292 0.0806 0.1316
H 5.0455 -0.9919 -0.0463
H 1.4906 -0.8647 -2.4854
H -0.3496 -0.0072 -1.1775
H -1.0681 1.8833 0.5441
H -0.8632 1.4046 2.2305
H -1.8985 -0.8587 1.6994
H -3.0004 0.9290 -0.5371
H -3.6780 -0.6919 0.0378

16
C#C/C=C\SCC=C conformer 2, 1.05 kcal/mol
C -1.3825 3.0713 -2.0999
C -0.7027 2.0720 -2.0898
C 0.0990 0.9000 -2.0537
C 0.4927 0.3215 -0.9053
S 0.0765 0.9296 0.6703
C 0.9263 -0.2901 1.6923
C 0.3491 -1.6756 1.7068
C -0.7512 -2.0807 1.0781
H -1.9784 3.9495 -2.1100
H 0.4048 0.4631 -2.9937
H 1.0963 -0.5760 -0.9272
H 1.9761 -0.3205 1.3959
H 0.9052 0.1313 2.6991
H 0.9150 -2.3879 2.2985
H -1.3421 -1.4027 0.4785
H -1.0842 -3.1048 1.1601

16
C#C/C=C\SCC=C conformer 3, 1.46 kcal/mol
C -3.0114 0.8509 2.7048
C -2.7616 0.7876 1.5240
C -2.4462 0.6978 0.1421
C -1.3453 0.0726 -0.3130
S -0.1925 -0.7201 0.7182
C 1.0566 -1.1732 -0.5212
C 1.8897 -0.0158 -0.9623
C 3.2102 0.0450 -0.8008
H -3.2286 0.9068 3.7421
H -3.1280 1.1457 -0.5666
H -1.1517 0.0271 -1.3770
H 0.5370 -1.6419 -1.3573
H 1.6749 -1.9318 -0.0437
H 1.3644 0.8104 -1.4276
H 3.7780 0.9021 -1.1313
H 3.7546 -0.7633 -0.3305

16
C#C/C=C\SCC=C conformer 4, 1.58 kcal/mol
C -3.0355 1.6006 -2.3224
C -1.8357 1.4729 -2.3893
C -0.4267 1.3070 -2.4552
C 0.2810 0.6825 -1.4966
S -0.4276 0.0004 -0.0630
C 1.0789 -0.5956 0.7664
C 0.6839 -1.5316 1.8603
C 0.8787 -1.2753 3.1523
H -4.0897 1.7108 -2.2636
H 0.0910 1.6963 -3.3204
H 1.3533 0.5796 -1.5996
H 1.6839 -1.1109 0.0205
H 1.6375 0.2499 1.1638
H 0.2024 -2.4531 1.5552
H 1.3455 -0.3546 3.4768
H 0.5790 -1.9788 3.9148

**C#CC[C@H](C=C)SC=C**

- 1: C2-C3-C4-C5 -64°; C3-C4-C5-C6 127°; C3-C4-S7-C8 -174°; C4-S7-C8-C9 150°, 0.00
- 2: C2-C3-C4-C5 -65°; C3-C4-C5-C6 -9°; C3-C4-S7-C8 66°; C4-S7-C8-C9 -146°, 0.21
- 3: C2-C3-C4-C5 59°; C3-C4-C5-C6 125°; C3-C4-S7-C8 -170°; C4-S7-C8-C9 149°, 0.38
- 4: C2-C3-C4-C5 -64°; C3-C4-C5-C6 124°; C3-C4-S7-C8 -176°; C4-S7-C8-C9 -153°, 0.40
- 5: C2-C3-C4-C5 -174°; C3-C4-C5-C6 126°; C3-C4-S7-C8 -177°; C4-S7-C8-C9 150°, 0.63

19
C#CC[C@H](C=C)SC=C conformer 1, 0.00 kcal/mol
C -0.1175 1.0528 -3.6660
C -0.4386 1.2309 -2.5185
C -0.7989 1.4307 -1.1181
C -0.1240 0.3986 -0.2050
C -0.5802 -0.9917 -0.4915
C 0.2467 -2.0043 -0.7467
S -0.5566 0.8882 1.5020
C 0.4202 -0.2450 2.4089
C 0.9088 0.0280 3.6198
H 0.1570 0.9036 -4.6803
H -0.5067 2.4340 -0.8062
H -1.8823 1.3584 -1.0023
H 0.9580 0.4727 -0.3138
H -1.6531 -1.1503 -0.4674
H -0.1261 -2.9981 -0.9469
H 1.3185 -1.8569 -0.7731
H 0.5566 -1.2162 1.9489
H 0.7765 0.9955 4.0831
H 1.4417 -0.7310 4.1732

19
C#CC[C@H](C=C)SC=C conformer 2, 0.21 kcal/mol
C -1.3096 2.3642 2.3456
C -0.9111 1.3399 1.8513
C -0.3995 0.1037 1.2625
C 0.9095 0.3107 0.4976
C 0.8207 1.1803 -0.7179
C -0.3035 1.6277 -1.2757
S 1.6551 -1.3002 0.0566
C 0.4573 -1.9048 -1.0685
C 0.1560 -3.2002 -1.1740
H -1.6673 3.2656 2.7769
H -1.1489 -0.3311 0.5989
H -0.2228 -0.6257 2.0524
H 1.6515 0.7323 1.1789
H 1.7737 1.4215 -1.1733
H -0.2672 2.2358 -2.1678
H -1.2786 1.4262 -0.8555
H 0.0209 -1.1667 -1.7310
H -0.5212 -3.5394 -1.9444
H 0.5848 -3.9397 -0.5126

19
C#CC[C@H](C=C)SC=C conformer 3, 0.38 kcal/mol
C -0.2834 -2.8831 -2.1551
C -0.7010 -2.3302 -1.1696
C -1.2048 -1.6514 0.0228
C -0.5694 -0.2749 0.2614
C -0.7832 0.6609 -0.8803
C -1.3414 1.8641 -0.7482
S 1.2136 -0.5309 0.5735
C 1.6536 1.0793 1.0975
C 2.6295 1.3146 1.9763
H 0.0898 -3.3764 -3.0177
H -1.0292 -2.2816 0.8956
H -2.2826 -1.5125 -0.0732
H -1.0028 0.1414 1.1712
H -0.4406 0.3133 -1.8480
H -1.4774 2.5160 -1.5987
H -1.6802 2.2227 0.2155
H 1.1270 1.8892 0.6067
H 3.1583 0.5105 2.4678
H 2.9242 2.3288 2.2025

19
C#CC[C@H](C=C)SC=C conformer 4, 0.40 kcal/mol
C -1.8972 -2.3189 -2.4019
C -0.9544 -1.6035 -2.1759
C 0.1815 -0.7394 -1.8682
C 0.2042 -0.3365 -0.3871
C -0.9743 0.4928 -0.0039
C -1.8121 0.1750 0.9806
S 1.7608 0.5871 -0.1463
C 1.6827 0.8679 1.5793
C 2.2760 1.9026 2.1752
H -2.7291 -2.9458 -2.6056
H 0.1363 0.1612 -2.4839
H 1.1111 -1.2536 -2.1162
H 0.2465 -1.2364 0.2282
H -1.1159 1.4048 -0.5741
H -2.6532 0.8056 1.2280
H -1.6798 -0.7307 1.5582
H 1.1651 0.1101 2.1544
H 2.2692 1.9873 3.2515
H 2.7825 2.6702 1.6076